Calculated geometry (gas phase, Å, at the energy minimum)

45
C18H23ClO3
H -2.152 -0.185 2.687
C 0.146 0.539 0.463
H 0.825 2.437 -2.281
H -0.620 -1.435 -4.975
C -0.105 0.002 1.872
H -1.396 1.859 3.959
H -3.631 -2.158 -3.226
C 0.874 0.074 -4.696
C 2.731 1.380 3.827
O -2.242 -0.748 -2.915
H -2.548 1.353 -1.584
H 0.414 0.176 3.948
C -1.486 1.375 -1.342
C 0.416 0.836 3.079
H 2.051 -1.093 2.265
C -1.074 -0.162 -3.298
H -1.981 -2.675 -3.639
H 0.699 -3.814 2.446
H 2.671 0.656 4.629
H 1.799 2.308 2.204
H 3.651 1.939 3.726
C -0.913 1.638 3.011
H 1.462 -0.267 -5.536
C 1.706 1.570 2.995
H 2.202 1.683 -4.195
C -2.694 -1.849 -3.677
C -0.309 -0.592 -4.378
Cl 1.338 -2.777 4.449
H -1.222 2.397 -1.066
H 2.458 -3.572 2.548
H 1.629 -2.081 0.853
H 0.882 -0.044 -0.087
C -1.255 0.477 -0.141
O 0.024 -1.396 1.964
C 1.289 1.162 -3.946
H 0.479 1.578 0.489
C -0.669 0.939 -2.525
O -2.117 0.906 0.920
H -2.865 -1.566 -4.717
H -0.811 2.553 2.429
C 1.360 -1.850 1.890
C -1.521 0.515 2.142
C 0.512 1.583 -2.869
C 1.487 -3.112 2.702
H -1.496 -0.558 -0.405

Structure: C=C[C@H]1C[C@H]2O[C@@H](Cc3ccccc3OC)C[C@@]12OCCCl

45
C18H23ClO3
O 1.847 -0.715 2.462
C -1.134 1.844 -3.022
C 0.679 -0.182 2.927
C -0.491 -0.857 2.548
H -2.614 -0.865 2.679
Cl 3.434 -1.521 -4.173
H -0.460 -2.678 -0.388
C 0.618 0.962 3.718
C -0.569 2.896 -3.614
H -2.662 -0.706 -1.868
O -1.953 -1.304 -0.022
H 1.309 -2.530 -4.132
C -0.529 -0.177 -1.597
C -1.712 -0.351 2.981
C -1.788 0.793 3.772
O -0.215 -0.862 -2.786
C 0.275 -0.651 -0.385
H -2.924 1.648 -1.035
C -0.609 -1.756 0.187
C 3.046 -0.062 2.830
H 3.849 -0.638 2.381
H 1.613 0.127 -2.655
H 0.014 1.978 -1.232
C 1.067 -0.553 -3.311
H -0.660 2.334 4.751
H -1.213 -2.770 1.950
C -1.957 -0.391 -1.100
H 3.072 0.960 2.447
H 3.171 -0.046 3.914
H 0.953 -0.064 -4.279
H -2.748 1.166 4.097
H 0.206 3.467 -3.119
C -2.020 1.115 -0.752
H 1.987 -2.333 -2.506
H 0.531 -2.577 1.794
C -0.620 1.445 4.137
H 1.272 -1.000 -0.648
C -0.425 -2.071 1.666
C -0.776 1.360 -1.660
C 1.830 -1.850 -3.466
H -0.869 3.216 -4.601
H 1.517 1.482 4.012
H -1.811 1.274 0.304
H 0.376 0.155 0.342
H -1.905 1.289 -3.548

Structure: C=C[C@H]1C[C@@H]2O[C@H](Cc3ccccc3OC)C[C@]12OCCCl

21
C7H10N2O2
H 2.600 -0.212 -0.366
C -0.173 0.935 -2.120
H -0.445 -1.536 -0.739
C -0.011 0.227 0.276
H 1.086 1.766 -0.600
H -1.048 1.538 -1.883
C 0.739 0.778 -0.903
C -0.898 0.290 2.542
C -1.267 -1.699 1.096
O -1.726 -2.806 0.927
N -1.400 -0.985 2.263
H -1.914 -1.440 3.001
H 0.371 1.417 -2.930
C -0.166 0.889 1.440
H 2.538 0.387 -2.028
H 0.251 1.871 1.587
H 1.662 -1.072 -1.589
H -0.517 -0.033 -2.487
N -0.554 -1.030 0.122
O -1.089 0.798 3.628
C 1.958 -0.083 -1.236

Structure: CC(C)c1cc(=O)[nH]c(=O)[nH]1

19
C9H8O2
C 2.660 0.970 -1.836
C 0.128 -0.884 0.481
H 0.077 2.457 -0.617
C 0.095 0.651 0.519
H 3.622 0.797 -2.252
H 0.047 -1.158 2.639
H 1.145 -1.268 0.509
C -1.234 0.930 1.200
H 0.873 0.985 1.211
H -1.688 -2.256 -2.471
C -0.570 -1.427 -0.682
C 0.243 1.396 -0.799
O -1.607 -0.158 1.916
C 1.563 1.179 -1.385
H -1.149 -2.146 1.759
O -1.883 1.932 1.155
H -0.528 1.062 -1.494
C -0.625 -1.196 1.781
C -1.168 -1.865 -1.633

Structure: C#CC[C@H]1C(=O)OC[C@H]1C#C

41
C14H21N5O
C -3.333 0.082 -2.252
O 1.500 -1.383 0.130
C 5.606 -0.627 -0.392
H -1.924 -1.292 3.489
N 5.763 1.673 0.242
C 1.257 -0.196 0.231
H 3.624 -1.480 -0.499
H -0.537 -0.291 3.037
H -5.055 0.720 -1.152
H 6.115 -1.536 -0.680
H 3.991 2.635 0.629
H -0.346 -2.141 1.461
H -3.782 -0.904 -2.394
H -2.109 -2.187 1.250
H -0.117 1.296 0.207
N -0.001 0.319 0.417
H -3.664 1.794 -0.999
H -4.337 0.243 0.920
C 6.336 0.520 -0.118
H -1.340 0.884 -1.992
C -3.972 0.736 -1.036
C 3.615 0.590 0.077
C 4.439 1.691 0.334
C -1.818 -0.088 -2.158
H 7.415 0.522 -0.186
H 1.958 1.714 0.458
H -0.440 -1.548 -1.342
C -1.481 -0.712 2.682
H -2.238 1.220 2.674
N -2.411 0.334 2.226
C -2.362 0.447 0.774
H -2.131 -1.885 -1.026
C -1.222 -0.492 0.317
H -1.453 -0.436 -3.125
N 2.234 0.786 0.189
H -2.135 1.487 0.475
C 4.220 -0.607 -0.299
N -3.643 0.056 0.211
H -3.582 0.681 -3.131
C -1.250 -1.541 1.431
C -1.391 -1.085 -1.079

Structure: O=C(Nc1cccnc1)N[C@]12CCCCN[C@H]1NCC2